**Bond lengths and angles, computed (gas phase, atoms numbered as in the SMILES, hydrogens last)**

**CC(=O)O[C@H]1COC(=O)[C@H]1C(F)(F)F**

bond,length (Å)
C1-C2,1.495
C2=O3,1.202
C2-O4,1.356
O4-C5,1.426
C5-C6,1.523
C6-O7,1.436
O7-C8,1.354
C8=O9,1.190
C8-C10,1.526
C10-C11,1.513
C11-F12,1.333
C11-F13,1.327
C11-F14,1.341
C10-C5,1.517

angle,value (degrees)
C1-C2-O3,126.6
C1-C2-O4,110.8
O3-C2-O4,122.6
C2-O4-C5,114.6
O4-C5-C6,110.8
O4-C5-C10,107.8
C6-C5-C10,100.7
C5-C6-O7,105.7
C6-O7-C8,110.8
O7-C8-O9,123.6
O7-C8-C10,108.1
O9-C8-C10,128.3
C8-C10-C11,114.3
C8-C10-C5,103.2

**CC(=O)O[C@H]1COC(=O)[C@H]1CC#N**

bond,length (Å)
C1-C2,1.496
C2=O3,1.201
C2-O4,1.358
O4-C5,1.431
C5-C6,1.522
C6-O7,1.439
O7-C8,1.350
C8=O9,1.195
C8-C10,1.520
C10-C11,1.522
C11-C12,1.462
C12#N13,1.156
C10-C5,1.518

angle,value (degrees)
C1-C2-O3,126.5
C1-C2-O4,110.9
O3-C2-O4,122.6
C2-O4-C5,114.7
O4-C5-C6,111.2
O4-C5-C10,107.1
C6-C5-C10,101.4
C5-C6-O7,105.8
C6-O7-C8,110.4
O7-C8-O9,123.5
O7-C8-C10,109.2
O9-C8-C10,127.3
C8-C10-C11,111.7
C8-C10-C5,102.8

**CC(=O)O[C@H]1COC(=O)[C@H]1Cc1ccccc1**

bond,length (Å)
C1-C2,1.497
C2=O3,1.203
C2-O4,1.352
O4-C5,1.435
C5-C6,1.521
C6-O7,1.437
O7-C8,1.357
C8=O9,1.195
C8-C10,1.519
C10-C11,1.523
C11-C12,1.505
C12:C13,1.394
C13:C14,1.391
C14:C15,1.390
C15:C16,1.391
C16:C17,1.390
C10-C5,1.518
C17:C12,1.396

angle,value (degrees)
C1-C2-O3,126.0
C1-C2-O4,110.9
O3-C2-O4,123.1
C2-O4-C5,115.0
O4-C5-C6,110.4
O4-C5-C10,107.4
C6-C5-C10,101.5
C5-C6-O7,105.6
C6-O7-C8,110.2
O7-C8-O9,122.8
O7-C8-C10,109.2
O9-C8-C10,128.0
C8-C10-C11,113.9
C8-C10-C5,102.4

**CC(=O)O[C@H]1COC(=O)[C@@H]1F**

bond,length (Å)
C1-C2,1.496
C2=O3,1.202
C2-O4,1.356
O4-C5,1.423
C5-C6,1.528
C6-O7,1.439
O7-C8,1.353
C8=O9,1.189
C8-C10,1.526
C10-F11,1.364
C10-C5,1.505

angle,value (degrees)
C1-C2-O3,126.4
C1-C2-O4,111.0
O3-C2-O4,122.5
C2-O4-C5,114.6
O4-C5-C6,113.6
O4-C5-C10,109.9
C6-C5-C10,102.0
C5-C6-O7,105.4
C6-O7-C8,110.9
O7-C8-O9,123.9
O7-C8-C10,108.6
O9-C8-C10,127.5
C8-C10-F11,111.4
C8-C10-C5,102.9

**CC(=O)O[C@H]1COC(=O)[C@H]1OC(F)(F)F**

bond,length (Å)
C1-C2,1.495
C2=O3,1.202
C2-O4,1.356
O4-C5,1.423
C5-C6,1.523
C6-O7,1.439
O7-C8,1.352
C8=O9,1.189
C8-C10,1.527
C10-O11,1.409
O11-C12,1.344
C12-F13,1.336
C12-F14,1.340
C12-F15,1.314
C10-C5,1.520

angle,value (degrees)
C1-C2-O3,126.6
C1-C2-O4,110.8
O3-C2-O4,122.6
C2-O4-C5,114.7
O4-C5-C6,111.4
O4-C5-C10,106.7
C6-C5-C10,100.2
C5-C6-O7,105.8
C6-O7-C8,110.6
O7-C8-O9,124.3
O7-C8-C10,107.9
O9-C8-C10,127.8
C8-C10-O11,109.2
C8-C10-C5,102.8

**CC(=O)O[C@H]1COC(=O)[C@@H]1OC(F)(F)F**

bond,length (Å)
C1-C2,1.495
C2=O3,1.202
C2-O4,1.357
O4-C5,1.421
C5-C6,1.527
C6-O7,1.440
O7-C8,1.352
C8=O9,1.189
C8-C10,1.528
C10-O11,1.415
O11-C12,1.347
C12-F13,1.316
C12-F14,1.330
C12-F15,1.338
C10-C5,1.506

angle,value (degrees)
C1-C2-O3,126.6
C1-C2-O4,111.0
O3-C2-O4,122.4
C2-O4-C5,114.6
O4-C5-C6,113.9
O4-C5-C10,109.6
C6-C5-C10,101.8
C5-C6-O7,105.2
C6-O7-C8,110.9
O7-C8-O9,124.0
O7-C8-C10,108.4
O9-C8-C10,127.5
C8-C10-O11,111.6
C8-C10-C5,102.7